## Reaction enthalpies from bond strengths (computed, gas phase, 298.15 K, bond dissociation enthalpies in kJ/mol, ±2 kJ/mol)

O=CCCCCS + hydrogen chloride, Cl -> O=CCl + CCCCS
Broken: C-C in O=CCCCCS 350, Cl-H in hydrogen chloride, Cl 431
Formed: C-Cl in O=CCl 347, C-H in CCCCS 424
ΔH = 781 - 771 = 10 kJ/mol

O=P(O)(O)CCCCF + chlorine, ClCl -> O=P(O)(O)CCCl + FCCCl
Broken: C-C in O=P(O)(O)CCCCF 378, Cl-Cl in chlorine, ClCl 242
Formed: C-Cl in O=P(O)(O)CCCl 350, C-Cl in FCCCl 352
ΔH = 620 - 702 = -82 kJ/mol

O=S(=O)(O)OCCCCBr + bromine, BrBr -> BrCCBr + O=S(=O)(O)OCCBr
Broken: C-C in O=S(=O)(O)OCCCCBr 378, Br-Br in bromine, BrBr 192
Formed: C-Br in BrCCBr 287, C-Br in O=S(=O)(O)OCCBr 295
ΔH = 570 - 582 = -12 kJ/mol

O=[N+]([O-])CCCCC1CC1 + hydrogen chloride, Cl -> O=[N+]([O-])CCCCl + methylcyclopropane, CC1CC1
Broken: C-C in O=[N+]([O-])CCCCC1CC1 364, Cl-H in hydrogen chloride, Cl 431
Formed: C-Cl in O=[N+]([O-])CCCCl 355, C-H in methylcyclopropane, CC1CC1 412
ΔH = 795 - 767 = 28 kJ/mol